Electron affinities of radicals, computed (gas phase, 298.15 K, ±0.02 eV)

radical	anion	electron affinity (eV)
O=C[C]1CCCC1Cc1ccccc1	O=C[C-]1CCCC1Cc1ccccc1	1.671
O=C[C]1CCCC1C1CC1	O=C[C-]1CCCC1C1CC1	1.730
O=C(O)[C]1CCCC1c1ccccc1	O=C(O)[C-]1CCCC1c1ccccc1	1.741
O=C[C]1CCCC1c1ccccc1	O=C[C-]1CCCC1c1ccccc1	1.763
O=C[C]1CCCC1C(F)(F)F	O=C[C-]1CCCC1C(F)(F)F	2.028
O=C[C]1CCCC1CO	O=C[C-]1CCCC1CO	2.083
O=C(OO)[C]1CCCC1c1ccccc1	O=C(OO)[C-]1CCCC1c1ccccc1	2.105
[O]OC(=O)C1CCCC1c1ccccc1	O=C(O[O-])C1CCCC1c1ccccc1	2.301
O=C(O)[C]1CCCC1N[N+](=O)[O-]	O=C(O)[C-]1CCCC1N[N+](=O)[O-]	2.429
[O]C(=O)C1CCCC1c1ccccc1	O=C([O-])C1CCCC1c1ccccc1	3.572
[O]C(=O)C1CCCC1N[N+](=O)[O-]	O=C([O-])C1CCCC1N[N+](=O)[O-]	4.295